Conformers (computed, gas phase, atoms numbered as in the SMILES, hydrogens last, ±0.004 eV):

CNC(=O)CON=O

conformer: shape, energy above the lowest (eV)
1: C1-N2-C3-O4 2°; N2-C3-C5-O6 2°; C3-C5-O6-N7 -111°; C5-O6-N7-O8 178°, 0.000
2: C1-N2-C3-O4 2°; N2-C3-C5-O6 4°; C3-C5-O6-N7 -112°; C5-O6-N7-O8 178°, 0.001
3: C1-N2-C3-O4 0°; N2-C3-C5-O6 0°; C3-C5-O6-N7 110°; C5-O6-N7-O8 -177°, 0.003
4: C1-N2-C3-O4 1°; N2-C3-C5-O6 148°; C3-C5-O6-N7 87°; C5-O6-N7-O8 -173°, 0.144
5: C1-N2-C3-O4 0°; N2-C3-C5-O6 -150°; C3-C5-O6-N7 -86°; C5-O6-N7-O8 173°, 0.146

CNC(=O)CP(C)C

1: C1-N2-C3-O4 1°; N2-C3-C5-P6 104°; C3-C5-P6-C7 64°, 0.000
2: C1-N2-C3-O4 4°; N2-C3-C5-P6 103°; C3-C5-P6-C7 -41°, 0.000
3: C1-N2-C3-O4 4°; N2-C3-C5-P6 54°; C3-C5-P6-C7 170°, 0.001
4: C1-N2-C3-O4 -4°; N2-C3-C5-P6 -62°; C3-C5-P6-C7 -67°, 0.002
5: C1-N2-C3-O4 -3°; N2-C3-C5-P6 96°; C3-C5-P6-C7 -77°, 0.087

CNC(=O)C[S@@](C)=O

1: C1-N2-C3-O4 -5°; N2-C3-C5-S6 -55°; C3-C5-S6-C7 -53°; hydrogen bond N2-H···O8 1.99 Å, 0.000
2: C1-N2-C3-O4 -4°; N2-C3-C5-S6 -53°; C3-C5-S6-C7 -53°; hydrogen bond N2-H···O8 1.99 Å, 0.010
3: C1-N2-C3-O4 3°; N2-C3-C5-S6 50°; C3-C5-S6-C7 -178°; hydrogen bond N2-H···O8 2.04 Å, 0.064

CNC(=O)C[N+](=O)[O-]

1: C1-N2-C3-O4 1°; N2-C3-C5-N6 36°; C3-C5-N6-O7 115°; hydrogen bond N2-H···O8 2.06 Å, 0.000
2: C1-N2-C3-O4 -173°; N2-C3-C5-N6 -96°; C3-C5-N6-O7 45°, 0.232
3: C1-N2-C3-O4 175°; N2-C3-C5-N6 177°; C3-C5-N6-O7 92°, 0.244